Computed geometry (gas phase, Å, at the energy minimum)

27
C10H8N6O3
N 1.1194 -1.6341 -0.6356
C -1.5334 2.8064 -1.1725
O -0.8115 -0.8071 3.4383
C 1.8576 1.7397 0.9087
H 1.9632 -1.9612 -2.4806
N 0.6031 -3.4538 -2.0878
N 0.7155 3.2006 -0.4340
C 0.2366 -2.1002 0.2479
H -2.3867 2.1415 -1.1499
C 0.7826 0.8436 0.9488
H -1.2407 0.5425 0.2691
N -1.7264 3.8717 -1.8731
O -0.7175 4.7756 -1.9682
H 0.0501 4.4431 -1.4446
C -0.3630 1.1735 0.2743
N -0.7868 -1.6581 2.3523
C -0.2740 -3.9019 -1.1839
H -1.2135 -3.6215 0.7438
H 2.7743 1.5175 1.4356
N 1.8178 2.8763 0.2388
C -0.5051 -3.2553 0.0180
H -0.8055 -4.8092 -1.4379
C 0.0865 -1.3108 1.4893
H -1.4987 -1.1914 3.9892
C 1.2515 -2.3399 -1.7601
O 0.9517 -0.2777 1.6975
C -0.3473 2.3902 -0.4235
SMILES: O/N=C\c1cc(O/C(=N\O)c2ccncn2)cnn1

24
C8H8N6O2
N -0.3540 0.5982 -5.1253
O -0.0084 0.7028 -6.4684
H -1.9265 -0.1102 3.1830
H 1.6692 0.2915 -4.8468
H -2.6157 -0.2542 5.6496
C 0.5249 0.2378 -2.9751
N -1.2961 -0.2552 3.9492
C -1.6122 -0.3353 5.2721
N -0.5773 0.1704 -1.0142
C 0.6804 0.3769 -4.4086
N -0.6682 0.3306 -2.3515
C 0.3984 -0.2346 1.4812
C 0.8841 -0.3879 2.7130
H 1.9447 -0.5092 2.8763
N -0.5410 -0.5185 5.9910
C 0.0614 -0.4027 3.9025
H -1.5592 0.4971 -2.7810
C 1.4689 0.0009 -1.9951
H 2.5289 -0.1293 -2.1096
H -0.6455 -0.1082 1.2335
O 1.2524 -0.2335 0.4140
N 0.5297 -0.5622 5.1184
H -0.8524 0.8620 -6.8973
C 0.7137 -0.0274 -0.8106
SMILES: O/N=C/c1cc(O/C=C/c2nnc[nH]2)n[nH]1

45
C17H21N5O2
C 1.9604 -2.1719 -2.1963
C -1.2289 1.2582 2.2761
H 3.3907 -0.8434 -1.3722
H -2.2683 3.1562 4.8569
N -0.3334 2.5284 4.6048
H 3.1609 -4.9286 -3.4195
C -2.3806 0.7435 -1.8387
C -3.0036 0.0058 -0.6535
H -0.2801 -0.6844 -0.5980
N 2.7852 1.1843 3.6083
H 1.7442 0.6620 -2.4075
H 2.2021 -1.4257 -0.2252
C -2.9045 0.7351 0.6695
H -4.0642 -0.1476 -0.8620
H -3.1535 1.7942 0.5496
N -0.1784 -1.1280 -2.6570
H -2.5945 0.1769 -2.7484
H -3.1597 2.0817 2.8329
C 0.5021 1.8269 3.8213
O 4.0294 1.2842 4.2283
C 1.2035 -4.1370 -3.8371
H 1.6171 0.8872 -0.6627
O -1.5641 0.6112 1.1413
H -1.1177 -1.3478 -2.9463
H -3.5849 0.2993 1.4050
C 0.1053 1.1784 2.6597
C 2.3316 -1.0653 -1.2494
C -1.6046 2.5891 4.2169
H 2.1293 2.3098 5.2134
C -0.8800 1.0229 -1.7481
C -0.0054 -0.2044 -1.5449
H -0.5609 1.5186 -2.6682
C -2.1128 1.9842 3.0719
C 2.4505 -4.1341 -3.2423
C 0.6937 -2.1739 -2.8302
N 0.3132 -3.1597 -3.6376
H 0.8160 0.6220 2.0668
H -2.5651 -0.9869 -0.5315
H 0.9003 -4.9425 -4.4923
H -0.6828 1.7089 -0.9236
H -2.8983 1.6977 -1.9644
N 2.8267 -3.1471 -2.4151
C 1.4679 0.1710 -1.4714
C 1.8943 1.7960 4.2869
H 4.6020 0.7943 3.6338
SMILES: O/N=C/c1cc(OCCCC[C@@H]2CCc3nccnc3N2)ccn1

45
C17H21N5O2
H -0.0177 -1.6923 -5.3963
H -0.0964 4.0127 -5.8049
N -2.1420 0.6224 5.2830
H 0.7762 2.2642 5.6185
C 1.2923 -0.5801 -1.0210
H -2.4628 -1.8554 3.0222
N -0.5961 0.7149 -6.1558
C -0.8624 0.9428 5.0452
H -3.7131 -0.6008 4.7693
H 0.7549 1.7339 -2.1224
C 1.0170 -1.8944 -0.3018
C -0.6575 -0.7298 3.3409
C 0.2344 1.3392 -4.0139
C 1.7955 -2.0429 1.0031
H 2.8569 -1.8511 0.8280
C -0.5474 2.0185 -6.4679
C -0.2572 2.0218 5.8291
H 1.1429 0.2577 -0.3332
N -0.7757 2.7500 6.7584
N 0.2709 2.6333 -4.3164
C 1.3326 -1.1159 2.1046
C -2.6793 -0.3657 4.5564
H -1.3168 -1.3244 -4.2816
H 1.9338 -1.2576 3.0055
H 2.3360 -0.5383 -1.3443
H 1.6719 -1.3209 -3.6449
N 0.6896 0.9673 -2.7732
C 0.4009 -0.3511 -2.2339
H 0.9437 0.5986 3.9421
C 0.6223 -1.3699 -3.3438
C -0.2823 -1.0791 -4.5363
O -0.0290 -1.4396 2.3869
H 1.7115 -3.0676 1.3669
C -1.9926 -1.0648 3.5867
H -0.0510 -1.9874 -0.0934
H -2.4140 1.7914 6.5345
H -0.8560 2.3002 -7.4642
O -2.0756 2.5244 7.1006
H -0.6484 -0.4166 -1.9096
H 1.2834 -2.7271 -0.9534
H 1.3992 -0.0668 1.8068
H 0.4283 -2.3742 -2.9703
C -0.0809 0.2925 4.0825
C -0.2164 0.3667 -4.9377
C -0.1234 2.9616 -5.5509
SMILES: O/N=C\c1cc(OCCCC[C@@H]2CCc3nccnc3N2)ccn1